# Computed tautomeric equilibria (gas phase, 298.15 K, machine-learned potential, ±1.7 kJ/mol)

tautomer A: tautomer B | ΔH (A to B) (kJ/mol) | ΔG (A to B) (kJ/mol) | B at equilibrium (%)
O=CC(C(=O)O)C(=O)O: O=CC(C(=O)O)=C(O)O | -25 | -21 | >99
O=CC(C(=O)O)C(=O)O: O=C(O)C(=CO)C(=O)O | -51 | -48 | >99
O=CCC=O: O=CC=CO | -23 | -15 | >99
CC(C)C1CCC(=O)O1: CC(C)C1CC=C(O)O1 | 103 | 102 | <1